Geometry, calculated (gas phase, Å, at the energy minimum):

NCCC[C@@H](Br)CO, C5H12BrNO:

Rotational constants (GHz): 1.755, 0.849, 0.665

20
NCCC[C@@H](Br)CO
N 0.967 -0.609 -2.160
C -0.454 -0.766 -1.849
C -0.636 -1.429 -0.493
C 0.105 -0.733 0.643
C -0.154 0.752 0.771
Br -2.074 1.098 1.054
C 0.602 1.373 1.926
O 0.442 2.769 2.018
H 1.399 -1.517 -2.275
H 1.086 -0.121 -3.037
H -1.002 -1.348 -2.598
H -0.905 0.227 -1.835
H -0.283 -2.462 -0.548
H -1.702 -1.475 -0.268
H -0.134 -1.222 1.590
H 1.181 -0.834 0.482
H 0.076 1.283 -0.149
H 1.666 1.200 1.756
H 0.319 0.873 2.858
H -0.499 2.943 2.114

Nc1ccc([C@@H](Br)CCC2CC2)cc1, C12H16BrN:

Rotational constants (GHz): 0.488, 0.402, 0.254

30
Nc1ccc([C@@H](Br)CCC2CC2)cc1
N 2.545 -3.431 1.510
C 2.042 -2.380 0.743
C 2.295 -1.054 1.095
C 1.742 -0.016 0.357
C 0.921 -0.263 -0.740
C 0.339 0.877 -1.511
Br 1.359 1.118 -3.195
C -1.131 0.747 -1.873
C -2.044 0.709 -0.647
C -2.002 1.977 0.167
C -1.079 2.086 1.350
C -2.566 1.982 1.557
C 0.674 -1.592 -1.087
C 1.222 -2.636 -0.360
H 2.640 -4.300 1.011
H 3.383 -3.209 2.021
H 2.922 -0.837 1.950
H 1.955 1.007 0.641
H 0.520 1.808 -0.982
H -1.406 1.593 -2.504
H -1.278 -0.151 -2.474
H -3.066 0.533 -0.993
H -1.778 -0.137 -0.008
H -2.149 2.887 -0.402
H -0.606 3.036 1.547
H -0.483 1.218 1.592
H -3.094 2.861 1.892
H -2.951 1.047 1.937
H 0.058 -1.819 -1.947
H 1.016 -3.659 -0.645

Nc1ccc([C@@H](Br)CC[C@@H]2CO2)cc1, C11H14BrNO:

Rotational constants (GHz): 0.449, 0.375, 0.228

28
Nc1ccc([C@@H](Br)CC[C@@H]2CO2)cc1
N -3.506 2.394 1.317
C -2.442 1.930 0.544
C -2.673 1.247 -0.650
C -1.610 0.734 -1.381
C -0.296 0.880 -0.945
C 0.826 0.296 -1.741
Br 1.801 1.739 -2.683
C 1.832 -0.513 -0.942
C 1.173 -1.710 -0.261
C 2.170 -2.487 0.545
C 1.822 -3.077 1.835
O 2.587 -1.869 1.766
C -0.070 1.567 0.249
C -1.124 2.082 0.985
H -4.347 2.581 0.798
H -3.272 3.161 1.925
H -3.687 1.115 -1.004
H -1.808 0.212 -2.308
H 0.423 -0.300 -2.557
H 2.303 0.118 -0.187
H 2.623 -0.853 -1.612
H 0.375 -1.370 0.401
H 0.723 -2.369 -1.009
H 2.989 -2.935 -0.010
H 2.364 -3.939 2.199
H 0.814 -2.952 2.210
H 0.940 1.710 0.607
H -0.929 2.606 1.911

Nc1ccc([C@@H](Br)CC[C@H]2CO2)cc1, C11H14BrNO:

Rotational constants (GHz): 0.506, 0.405, 0.256

28
Nc1ccc([C@@H](Br)CC[C@H]2CO2)cc1
N 0.094 4.299 0.794
C 0.105 2.908 0.922
C 1.200 2.161 0.489
C 1.181 0.774 0.569
C 0.075 0.099 1.077
C 0.062 -1.396 1.111
Br -0.122 -2.033 2.973
C -1.055 -2.030 0.292
C -0.928 -1.711 -1.198
C 0.259 -2.369 -1.837
C 0.994 -1.736 -2.928
O 1.536 -1.757 -1.603
C -1.019 0.851 1.506
C -1.009 2.234 1.431
H 1.009 4.718 0.791
H -0.516 4.767 1.443
H 2.067 2.667 0.085
H 2.031 0.206 0.214
H 1.030 -1.781 0.805
H -1.040 -3.111 0.443
H -2.014 -1.668 0.665
H -0.862 -0.632 -1.348
H -1.828 -2.060 -1.710
H 0.291 -3.452 -1.774
H 0.679 -0.758 -3.270
H 1.527 -2.346 -3.646
H -1.882 0.351 1.928
H -1.865 2.801 1.772